Isomers of C3H6N2O3, calculated (isolated molecules, 298.15 K, ±0.18 kcal/mol)

isomer	enthalpy above the lowest of these (kcal/mol)
NCC(=O)O/N=C\O	0.0
NCC(=O)O/N=C/O	3.1